**Conformers of C=C(C)[C@H]1N[C@H]1C, computed (isolated molecules, atoms numbered as in the SMILES, hydrogens last, from a machine-learned potential, ±0.4 kJ/mol)**

conformer: shape | ΔE (kJ/mol)
- 1: C1-C2-C4-N5 12° | 0.00
- 2: C1-C2-C4-N5 18° | 4.92
- 3: C1-C2-C4-N5 -122° | 14.03